Electron affinities of radicals, calculated (gas phase, 298.15 K, ±0.6 kcal/mol)

radical,anion,electron affinity (kcal/mol)
COC1CC([NH])CCC1=O,COC1CC([NH-])CCC1=O,32.1
CO[C]1CC(N)CCC1=O,CO[C-]1CC(N)CCC1=O,32.3
CC(=O)CNC(=O)[C](N)OC(C)=O,CC(=O)CNC(=O)[C-](N)OC(C)=O,36.8
COC1CC(N)C[CH]C1=O,COC1CC(N)C[CH-]C1=O,42.7
CC(=O)[CH]NC(=O)C(N)OC(C)=O,CC(=O)[CH-]NC(=O)C(N)OC(C)=O,49.3
COC(=O)[CH]Cc1cccc(C(N)=O)c1,COC(=O)[CH-]Cc1cccc(C(N)=O)c1,49.7
CS(=O)[C](CC#N)CC=O,CS(=O)[C-](CC#N)CC=O,53.9
CN(C)CC1(C(=O)O)C[C]1C=O,CN(C)CC1(C(=O)O)C[C-]1C=O,54.7
CC(C)CNS(=O)(=O)[CH]CO,CC(C)CNS(=O)(=O)[CH-]CO,55.2
[CH2]S(=O)C(CC#N)CC=O,[CH2-]S(=O)C(CC#N)CC=O,55.3
[S]Cc1cnsc1,[S-]Cc1cnsc1,56.7
[CH2]C(=O)CNC(=O)C(N)OC(C)=O,[CH2-]C(=O)CNC(=O)C(N)OC(C)=O,57.2
[CH2]C(=O)OC(N)C(=O)NCC(C)=O,[CH2-]C(=O)OC(N)C(=O)NCC(C)=O,58.0
CS(=O)C([CH]C#N)CC=O,CS(=O)C([CH-]C#N)CC=O,58.5
O=S(=O)(Nc1cc2ncccc2nn1)[C]1CCCC1F,O=S(=O)(Nc1cc2ncccc2nn1)[C-]1CCCC1F,62.3
COC(=O)[CH]C(O)(OC)c1ccc(C#N)cc1,COC(=O)[CH-]C(O)(OC)c1ccc(C#N)cc1,62.6
CS(=O)C([CH]C=O)CC#N,CS(=O)C([CH-]C=O)CC#N,64.9
CC(C)C[N]C(=O)NCC(F)(F)F,CC(C)C[N-]C(=O)NCC(F)(F)F,65.2
CC(C)CNC(=O)[N]CC(F)(F)F,CC(C)CNC(=O)[N-]CC(F)(F)F,67.3
COC(=O)CCc1cccc(C([NH])=O)c1,COC(=O)CCc1cccc(C([NH-])=O)c1,70.8
COC([N]C(=O)c1ccccc1)C(C)(C)C,COC([N-]C(=O)c1ccccc1)C(C)(C)C,73.1
CC(C)C[N]S(=O)(=O)CCO,CC(C)C[N-]S(=O)(=O)CCO,75.1
COC(=O)CC([O])(OC)c1ccc(C#N)cc1,COC(=O)CC([O-])(OC)c1ccc(C#N)cc1,79.1
CN(C)CC1(C([O])=O)CC1C=O,CN(C)CC1(C(=O)[O-])CC1C=O,80.9
CC(=O)C[N]C(=O)C(N)OC(C)=O,CC(=O)C[N-]C(=O)C(N)OC(C)=O,82.5
[NH]S(=O)(=O)c1cncc(B(O)O)c1,[NH-]S(=O)(=O)c1cncc(B(O)O)c1,83.2
NS(=O)(=O)c1cncc(B([O])O)c1,NS(=O)(=O)c1cncc(B([O-])O)c1,88.6
O=S(=O)([N]c1cc2ncccc2nn1)C1CCCC1F,O=S(=O)([N-]c1cc2ncccc2nn1)C1CCCC1F,89.2